Conformers of CCN1CSC[C@@H]2CCC[C@]21NC[C@@H]1CNc2[nH]nnc21 (computed, gas phase, atoms numbered as in the SMILES, hydrogens last, ±0.004 eV):

conformer: shape | ΔE (eV)
1: C1-C2-N3-C4 54°; C10-C11-N12-C13 62°; C11-N12-C13-C14 -174°; N12-C13-C14-C15 176°; C2 on N3 axial; C8 on C7 equatorial; C10 on C11 equatorial; N12 on C11 axial | 0.000
2: C1-C2-N3-C4 53°; C10-C11-N12-C13 72°; C11-N12-C13-C14 93°; N12-C13-C14-C15 170°; C2 on N3 axial; C8 on C7 equatorial; C10 on C11 equatorial; N12 on C11 axial | 0.091
3: C1-C2-N3-C4 52°; C10-C11-N12-C13 62°; C11-N12-C13-C14 175°; N12-C13-C14-C15 -67°; C2 on N3 axial; C8 on C7 equatorial; C10 on C11 equatorial; N12 on C11 axial | 0.102
4: C1-C2-N3-C4 -72°; C10-C11-N12-C13 63°; C11-N12-C13-C14 174°; N12-C13-C14-C15 -66°; C2 on N3 axial; C8 on C7 equatorial; C10 on C11 equatorial; N12 on C11 axial | 0.174